## Conformers of C=C[C@@H](O/C=C/N(C)C)c1cccs1, calculated (isolated molecules, atoms numbered as in the SMILES, hydrogens last, from a machine-learned potential, ±0.4 kJ/mol)

{"conformer": "1", "shape": "C1-C2-C3-O4 -1°; C2-C3-O4-C5 -172°; C3-O4-C5-C6 128°; C5-C6-N7-C8 -5°; C2-C3-C10-C11 120°", "delta_e_kj_per_mol": 0.0}
{"conformer": "2", "shape": "C1-C2-C3-O4 -133°; C2-C3-O4-C5 -165°; C3-O4-C5-C6 0°; C5-C6-N7-C8 4°; C2-C3-C10-C11 96°", "delta_e_kj_per_mol": 0.1}
{"conformer": "3", "shape": "C1-C2-C3-O4 125°; C2-C3-O4-C5 -168°; C3-O4-C5-C6 1°; C5-C6-N7-C8 4°; C2-C3-C10-C11 96°", "delta_e_kj_per_mol": 1.4}
{"conformer": "4", "shape": "C1-C2-C3-O4 127°; C2-C3-O4-C5 -167°; C3-O4-C5-C6 142°; C5-C6-N7-C8 8°; C2-C3-C10-C11 -93°", "delta_e_kj_per_mol": 3.6}
{"conformer": "5", "shape": "C1-C2-C3-O4 -8°; C2-C3-O4-C5 -74°; C3-O4-C5-C6 171°; C5-C6-N7-C8 138°; C2-C3-C10-C11 131°", "delta_e_kj_per_mol": 5.7}